**Bonds broken and formed, computed (gas phase, 298.15 K, bond dissociation enthalpies in kJ/mol, ±2 kJ/mol)**

CC1(CNN)CC1 + C (methane) → CN (methylamine) + CC1(CN)CC1
Broken: N-N in CC1(CNN)CC1 268.0, C-H in C (methane) 438.0
Formed: N-C in CN (methylamine) 352.4, N-H in CC1(CN)CC1 415.9
ΔH = 706.0 - 768.3 = -62.3 kJ/mol

CC1(F)CCCC1 + OO (hydrogen peroxide) → CO (methanol) + OC1(F)CCCC1
Broken: C-C in CC1(F)CCCC1 384.2, O-O in OO (hydrogen peroxide) 209.5
Formed: C-O in CO (methanol) 384.1, C-O in OC1(F)CCCC1 433.7
ΔH = 593.7 - 817.8 = -224.1 kJ/mol